Distorted molecules, calculated positions (Å) and forces (eV/Å, ±0.009). Atoms in the order of the SMILES, hydrogens last

CS/C=C/C(=O)OC[Si](C)(C)C:

Energy above the relaxed shape: 1.477 eV

28
positions, forces
C -1.734 0.467 5.402 2.972 -1.744 1.145
S -0.266 -0.447 4.740 -0.207 0.061 0.612
C -0.595 -0.398 3.051 -0.101 -0.021 0.491
C 0.131 -1.053 2.136 0.897 0.001 1.417
C -0.190 -0.901 0.762 -5.255 2.734 -1.861
O -1.211 -0.245 0.312 3.068 -1.609 1.499
O 0.563 -1.558 -0.023 1.989 -1.198 -2.418
C 0.272 -1.481 -1.498 0.006 -3.303 1.140
Si 0.517 0.158 -2.253 1.790 1.419 -0.208
C 1.517 -0.095 -3.834 1.900 -0.970 2.537
C -1.044 0.999 -2.682 -2.175 -2.351 -0.037
C 1.589 1.183 -1.074 -5.289 2.018 -1.261
H -2.568 -0.039 5.098 -2.253 -1.072 -0.498
H -1.596 0.512 6.475 -0.181 -0.279 0.122
H -1.645 1.408 5.042 -0.139 2.931 -1.200
H -1.445 0.203 2.773 -0.118 0.046 -0.360
H 1.018 -1.638 2.412 -0.509 0.215 -0.165
H 0.988 -2.304 -1.923 -1.341 1.543 0.775
H -0.784 -1.839 -1.581 0.814 0.194 -0.191
H 2.524 -0.581 -3.565 -1.267 0.781 -0.199
H 1.072 -0.796 -4.463 -0.945 -0.895 -1.433
H 1.736 0.827 -4.296 0.095 0.963 -0.786
H -1.688 1.146 -1.768 0.621 0.066 -1.108
H -0.847 1.872 -3.240 0.008 1.202 -0.418
H -1.610 0.269 -3.418 0.871 1.366 1.407
H 0.965 1.491 -0.217 0.232 -0.313 -0.097
H 1.836 2.119 -1.532 0.059 0.669 -0.636
H 2.439 0.826 -0.759 4.460 -2.452 1.733

O=C(/C=C(/O)Cl)CCO:

Energy above the relaxed shape: 0.225 eV

16
positions, forces
O 0.783 -1.043 0.556 -0.248 0.601 -0.001
C 0.143 -0.147 -0.002 -0.424 -1.830 1.466
C 0.506 0.407 -1.239 1.367 0.826 -2.754
C 1.599 0.081 -1.994 -0.301 0.218 0.472
O 1.860 0.699 -3.153 0.535 -0.125 -0.523
Cl 2.785 -1.082 -1.594 -0.057 -0.107 0.222
C -1.170 0.341 0.560 0.547 1.246 1.248
C -1.528 -0.316 1.866 -0.844 -1.658 0.363
O -0.578 -0.104 2.862 0.109 0.632 0.752
H -0.138 1.150 -1.704 0.136 -0.063 0.178
H 2.699 0.362 -3.549 -1.061 0.276 0.649
H -1.960 0.200 -0.142 -0.524 -0.023 -0.759
H -1.067 1.439 0.763 -0.125 -0.703 -0.361
H -1.667 -1.423 1.737 0.133 0.770 -0.235
H -2.495 0.024 2.282 0.506 0.184 -0.430
H 0.231 -0.536 2.601 0.251 -0.242 -0.285

[SiH3]C[C@H](Br)c1ccc(Cl)cc1:

Energy above the relaxed shape: 1.715 eV

21
positions, forces
Si -1.875 -0.182 -1.871 1.282 -4.379 -0.679
C -0.720 -1.717 -1.267 -1.837 1.823 0.604
C 0.616 -1.235 -0.851 2.570 1.072 -2.208
Br 1.733 -2.764 -0.362 0.294 -0.466 0.391
C 0.708 -0.163 0.200 -0.882 -1.700 -0.375
C 0.140 -0.469 1.427 0.914 5.501 1.647
C 0.080 0.600 2.413 0.398 -2.958 -2.749
C 0.612 1.803 2.086 0.345 2.982 1.472
Cl 0.550 3.158 3.228 -0.215 -0.465 0.264
C 1.201 2.166 0.922 -2.226 -9.168 -1.877
C 1.222 1.076 -0.084 0.776 2.772 0.858
H -2.994 -0.894 -2.464 -0.553 0.055 -0.214
H -1.112 0.399 -2.882 0.795 1.224 -1.150
H -2.248 0.542 -0.799 -0.780 1.949 2.247
H -1.211 -2.148 -0.387 -0.112 -0.131 -0.191
H -0.705 -2.449 -2.051 0.234 -0.330 -0.336
H 1.238 -0.855 -1.740 -1.189 -0.476 1.017
H -0.350 -1.313 1.693 -1.047 -2.817 0.322
H -0.357 0.378 3.331 -0.610 0.059 1.427
H 1.568 2.983 0.596 2.337 5.960 -1.276
H 1.680 1.332 -1.067 -0.490 -0.509 0.805

N#C[C@H]1C[C@H]1c1cccs1:

Energy above the relaxed shape: 11.266 eV

17
positions, forces
N -1.223 -1.628 -2.231 -2.260 2.131 4.865
C -1.683 -1.228 -1.166 2.375 -3.164 -5.131
C -2.034 -0.892 0.145 -2.523 5.215 1.847
C -1.328 -1.274 1.450 -5.758 9.483 -4.216
C -0.682 0.125 0.746 -15.841 -1.788 8.397
C 0.453 0.423 0.289 7.044 4.441 -7.209
C 0.571 1.233 -0.949 27.561 -12.943 20.854
C 2.182 1.102 -1.147 -4.402 1.031 0.957
C 2.917 0.568 -0.141 -0.580 -0.328 0.753
S 1.859 0.041 1.123 1.024 -0.753 -0.044
H -3.172 -0.256 0.291 3.654 -2.010 -0.697
H -1.833 -1.088 2.214 -3.425 0.405 6.756
H -0.712 -1.694 1.041 12.138 -10.892 -4.662
H -1.311 0.897 1.474 1.710 -1.196 -2.341
H -0.010 1.469 -1.400 -21.456 8.856 -17.189
H 2.511 1.670 -1.925 1.548 0.946 -2.199
H 3.987 0.378 0.068 -0.807 0.565 -0.741

COCOCc1ccc(C(F)(F)F)cc1:

Energy above the relaxed shape: 2.050 eV

26
positions, forces
C 3.021 1.956 2.452 0.253 0.077 0.260
O 1.909 1.976 1.575 -0.815 -1.605 0.134
C 0.895 1.110 1.979 0.901 -0.308 0.890
O 1.375 -0.650 1.888 -2.281 6.688 3.832
C 1.518 -0.679 0.580 1.046 -3.116 -3.018
C 0.269 -0.714 -0.264 -0.107 0.143 0.115
C 0.232 -0.097 -1.509 -0.024 -0.041 0.005
C -0.918 -0.145 -2.291 0.050 0.034 -0.025
C -2.041 -0.806 -1.815 -0.051 -0.049 -0.001
C -3.304 -0.825 -2.621 0.031 -0.012 0.049
F -3.072 -0.658 -3.926 0.004 0.006 -0.046
F -4.144 0.154 -2.248 -0.029 0.021 0.006
F -3.970 -1.977 -2.478 -0.006 0.000 -0.005
C -2.021 -1.420 -0.564 -0.014 -0.015 -0.006
C -0.868 -1.375 0.204 -0.031 0.043 -0.030
H 3.719 2.706 2.093 -0.018 0.007 -0.018
H 2.711 2.208 3.470 -0.012 -0.011 -0.042
H 3.503 0.979 2.462 -0.084 -0.003 -0.064
H 0.631 1.275 3.026 0.231 -0.532 0.008
H 0.047 1.320 1.326 0.206 -0.832 -0.123
H 2.268 -0.042 0.107 0.082 0.367 0.263
H 1.930 -1.681 0.684 0.609 -0.884 -2.181
H 1.105 0.429 -1.870 0.021 0.013 -0.011
H -0.941 0.333 -3.259 -0.004 -0.003 -0.001
H -2.899 -1.937 -0.204 0.015 0.006 -0.009
H -0.845 -1.847 1.176 0.027 0.004 0.023

C=C(/C=C/c1ccc(F)cc1)NC(C)=O:

Energy above the relaxed shape: 3.742 eV

27
positions, forces
C -2.428 -0.704 -2.172 -1.685 2.753 -4.984
C -1.656 -0.667 -1.147 0.332 -3.548 4.531
C -0.553 0.206 -0.950 1.528 1.763 0.119
C 0.429 0.191 0.025 -1.775 0.765 -2.092
C 1.513 1.159 0.198 -1.628 1.591 -2.395
C 2.336 0.965 1.266 2.126 4.880 -3.125
C 3.409 1.885 1.394 1.821 0.004 0.971
C 3.538 2.984 0.480 3.519 -3.112 6.795
F 4.584 3.835 0.773 -1.334 -0.506 -1.134
C 2.611 3.143 -0.427 5.255 9.365 -3.485
C 1.681 2.381 -0.699 -7.491 -8.747 1.005
N -1.891 -1.708 -0.060 6.318 8.589 -1.560
C -2.665 -2.674 -0.073 -0.733 -3.888 5.268
C -2.640 -3.427 1.222 -0.264 -1.618 4.789
O -3.397 -2.993 -0.903 -4.295 -1.856 -5.375
H -2.232 0.167 -2.958 -0.510 -2.088 1.528
H -3.257 -1.382 -2.348 0.406 0.197 0.213
H -0.611 0.993 -1.744 0.609 -0.563 0.877
H 0.340 -0.574 0.758 0.313 -0.553 0.608
H 2.228 0.145 1.794 -0.271 -3.639 2.888
H 4.222 1.661 2.209 -1.644 0.847 -1.703
H 2.788 4.059 -1.079 -0.439 -0.966 0.781
H 0.910 2.597 -1.413 0.026 -0.093 -0.333
H -1.313 -1.492 0.742 -0.477 -0.535 -0.088
H -1.597 -3.615 1.727 -1.670 0.418 -1.291
H -3.155 -4.443 1.167 0.742 1.442 -0.300
H -3.229 -2.883 2.147 1.220 -0.904 -2.507